## Computed bond dissociation enthalpy by substituent (gas phase, 298.15 K, ±0.03 eV)

| substituent | molecule | product | bond dissociation enthalpy (eV) |
| --- | --- | --- | --- |
| isopropyl | CC(=O)NCOc1cccc(C(C)C)c1 | CC(=O)NC[O] + CC(C)c1c[c]ccc1 | 4.468 |
| carbamoyl | CC(=O)NCOc1cccc(C(N)=O)c1 | CC(=O)NC[O] + NC(=O)c1c[c]ccc1 | 4.572 |
| methoxy | COc1cccc(OCNC(C)=O)c1 | COc1c[c]ccc1 + CC(=O)NC[O] | 4.464 |
| methylsulfonyl | CC(=O)NCOc1cccc(S(C)(=O)=O)c1 | CC(=O)NC[O] + CS(=O)(=O)c1c[c]ccc1 | 4.482 |
| phenyl | CC(=O)NCOc1cccc(-c2ccccc2)c1 | CC(=O)NC[O] + [c]1cccc(-c2ccccc2)c1 | 4.466 |